Conformers of CCCNC(=O)c1nnon1, computed (isolated molecules, atoms numbered as in the SMILES, hydrogens last, ±0.1 kcal/mol)

conformer: shape | relative energy (kcal/mol)
1: C1-C2-C3-N4 179°; C2-C3-N4-C5 -83°; C3-N4-C5-O6 -3°; N4-C5-C7-N8 -2° | 0.00
2: C1-C2-C3-N4 -63°; C2-C3-N4-C5 103°; C3-N4-C5-O6 1°; N4-C5-C7-N8 1° | 0.06
3: C1-C2-C3-N4 63°; C2-C3-N4-C5 83°; C3-N4-C5-O6 3°; N4-C5-C7-N8 1° | 0.07
4: C1-C2-C3-N4 178°; C2-C3-N4-C5 160°; C3-N4-C5-O6 -1°; N4-C5-C7-N8 -1° | 0.63
5: C1-C2-C3-N4 179°; C2-C3-N4-C5 94°; C3-N4-C5-O6 -178°; N4-C5-C7-N8 151° | 4.67